Computed conformers of O=C(O)c1cccc(C(=O)CCl)c1 (isolated molecules, atoms numbered as in the SMILES, hydrogens last, from a machine-learned potential, ±0.004 eV)

conformer  shape                                                                      relative energy (eV)
1          O1-C2-O3-H14 0°; O1-C2-C4-C5 -177°; C7-C8-C9-O10 6°; C8-C9-C11-Cl12 70°    0.000
2          O1-C2-O3-H14 0°; O1-C2-C4-C5 -1°; C7-C8-C9-O10 -4°; C8-C9-C11-Cl12 -69°    0.001
3          O1-C2-O3-H14 0°; O1-C2-C4-C5 1°; C7-C8-C9-O10 -176°; C8-C9-C11-Cl12 70°    0.015
4          O1-C2-O3-H14 0°; O1-C2-C4-C5 -179°; C7-C8-C9-O10 0°; C8-C9-C11-Cl12 180°   0.027
5          O1-C2-O3-H14 0°; O1-C2-C4-C5 179°; C7-C8-C9-O10 177°; C8-C9-C11-Cl12 -70°  0.033